**Bonds broken and formed, calculated (gas phase, 298.15 K, bond dissociation enthalpies in kcal/mol, machine-learned potential, ±0.5 kcal/mol)**

NC(=O)n1nncc1F + [H][H] (hydrogen) -> N (ammonia) + O=Cn1nncc1F; broken N-C in NC(=O)n1nncc1F 107.1, H-H in [H][H] (hydrogen) 104.1; formed N-H in N (ammonia) 107.2, C-H in O=Cn1nncc1F 98.2; ΔH 211.2 - 205.4 = 5.8 kcal/mol

NC(C=O)c1ccoc1 + ClCl (chlorine) -> NC(Cl)(C=O)c1ccoc1 + Cl (hydrogen chloride); broken C-H in NC(C=O)c1ccoc1 69.0, Cl-Cl in ClCl (chlorine) 57.8; formed C-Cl in NC(Cl)(C=O)c1ccoc1 58.3, H-Cl in Cl (hydrogen chloride) 103.0; ΔH 126.8 - 161.3 = -34.5 kcal/mol

NC(CF)(c1nnsn1)c1nnc([N+](=O)[O-])o1 + [H][H] (hydrogen) -> CF (fluoromethane) + NC(c1nnsn1)c1nnc([N+](=O)[O-])o1; broken C-C in NC(CF)(c1nnsn1)c1nnc([N+](=O)[O-])o1 62.4, H-H in [H][H] (hydrogen) 104.1; formed C-H in CF (fluoromethane) 101.0, C-H in NC(c1nnsn1)c1nnc([N+](=O)[O-])o1 70.3; ΔH 166.5 - 171.3 = -4.8 kcal/mol

NC(CO)C1CC1 + CCl (chloromethane) -> CC(N)(CO)C1CC1 + Cl (hydrogen chloride); broken C-H in NC(CO)C1CC1 92.5, C-Cl in CCl (chloromethane) 83.6; formed C-C in CC(N)(CO)C1CC1 83.2, H-Cl in Cl (hydrogen chloride) 103.0; ΔH 176.1 - 186.2 = -10.1 kcal/mol